# Bonds broken and formed (calculated, isolated molecules, 298.15 K, bond dissociation enthalpies in kcal/mol, from a machine-learned potential, ±0.4 kcal/mol)

CC(C)N1CC1 + ClCl → CC(Cl)N1CC1 + CCl; broken C-C in CC(C)N1CC1 86.4, Cl-Cl in ClCl 57.8; formed C-Cl in CC(Cl)N1CC1 84.0, C-Cl in CCl 83.6; ΔH 144.2 - 167.6 = -23.4 kcal/mol

CCN1CC1 + N → NN1CC1 + CC; broken N-C in CCN1CC1 79.0, N-H in N 107.2; formed N-N in NN1CC1 61.1, C-H in CC 101.0; ΔH 186.2 - 162.1 = 24.1 kcal/mol